Effects of one substituent (computed, isolated molecules, 298.15 K, machine-learned potential, ±0.5 kcal/mol):

Bond dissociation enthalpy

| substituent | molecule | product | bond dissociation enthalpy (kcal/mol) |
| --- | --- | --- | --- |
| 4-nitrophenyl | O=C(C[SiH3])C(=O)Cc1ccc([N+](=O)[O-])cc1 | O=C([CH]c1ccc([N+](=O)[O-])cc1)C(=O)C[SiH3] + [H] | 83.9 |
| trifluoromethoxy | O=C(C[SiH3])C(=O)COC(F)(F)F | O=C([CH]OC(F)(F)F)C(=O)C[SiH3] + [H] | 87.9 |
| acetoxy | CC(=O)OCC(=O)C(=O)C[SiH3] | CC(=O)O[CH]C(=O)C(=O)C[SiH3] + [H] | 88.6 |
| cyclobutyl | O=C(C[SiH3])C(=O)CC1CCC1 | O=C([CH]C1CCC1)C(=O)C[SiH3] + [H] | 89.0 |
| chloromethyl | O=C(C[SiH3])C(=O)CCCl | O=C([CH]CCl)C(=O)C[SiH3] + [H] | 91.7 |
| H | CC(=O)C(=O)C[SiH3] | [CH2]C(=O)C(=O)C[SiH3] + [H] | 95.1 |

| substituent | molecule | product | bond dissociation enthalpy (kcal/mol) |
| --- | --- | --- | --- |
| vinyl | C=CCNC(=O)OCC(C)C | [CH2]C=C + CC(C)COC([NH])=O | 80.9 |
| ethynyl | C#CCNC(=O)OCC(C)C | C#C[CH2] + CC(C)COC([NH])=O | 82.2 |
| cyano | CC(C)COC(=O)NCC#N | CC(C)COC([NH])=O + [CH2]C#N | 85.3 |
| mercapto | CC(C)COC(=O)NCS | CC(C)COC([NH])=O + [CH2]S | 90.7 |
| acetyl | CC(=O)CNC(=O)OCC(C)C | [CH2]C(C)=O + CC(C)COC([NH])=O | 91.2 |
| carboxy | CC(C)COC(=O)NCC(=O)O | CC(C)COC([NH])=O + [CH2]C(=O)O | 91.5 |
| methoxycarbonyl | COC(=O)CNC(=O)OCC(C)C | [CH2]C(=O)OC + CC(C)COC([NH])=O | 92.0 |
| methyl | CCNC(=O)OCC(C)C | [CH2]C + CC(C)COC([NH])=O | 95.8 |
| methoxy | COCNC(=O)OCC(C)C | [CH2]OC + CC(C)COC([NH])=O | 96.8 |
| nitro | CC(C)COC(=O)NC[N+](=O)[O-] | CC(C)COC([NH])=O + [CH2][N+](=O)[O-] | 97.7 |
| methylsulfonyl | CC(C)COC(=O)NCS(C)(=O)=O | CC(C)COC([NH])=O + [CH2]S(C)(=O)=O | 99.5 |
| fluoro | CC(C)COC(=O)NCF | CC(C)COC([NH])=O + [CH2]F | 101.5 |

Hydrolysis of the C(=O)-O bond with O

| substituent | molecule | product | reaction enthalpy (kcal/mol) |
| --- | --- | --- | --- |
| H | O=C(CO)OCCc1ccccc1 | O=C(O)CO + OCCc1ccccc1 | 4.0 |
| vinyl | C=CC(O)C(=O)OCCc1ccccc1 | C=CC(O)C(=O)O + OCCc1ccccc1 | 4.3 |
| hydroxymethyl | O=C(OCCc1ccccc1)C(O)CO | O=C(O)C(O)CO + OCCc1ccccc1 | 4.3 |
| methyl | CC(O)C(=O)OCCc1ccccc1 | CC(O)C(=O)O + OCCc1ccccc1 | 4.4 |
| cyclopropyl | O=C(OCCc1ccccc1)C(O)C1CC1 | O=C(O)C(O)C1CC1 + OCCc1ccccc1 | 4.4 |
| mercapto | O=C(OCCc1ccccc1)C(O)S | O=C(O)C(O)S + OCCc1ccccc1 | 4.4 |
| fluoro | O=C(OCCc1ccccc1)C(O)F | O=C(O)C(O)F + OCCc1ccccc1 | 4.8 |
| tert-butyl | CC(C)(C)C(O)C(=O)OCCc1ccccc1 | CC(C)(C)C(O)C(=O)O + OCCc1ccccc1 | 5.1 |
| methylsulfonyl | CS(=O)(=O)C(O)C(=O)OCCc1ccccc1 | CS(=O)(=O)C(O)C(=O)O + OCCc1ccccc1 | 5.2 |
| ethyl | CCC(O)C(=O)OCCc1ccccc1 | CCC(O)C(=O)O + OCCc1ccccc1 | 5.3 |
| hydroxy | O=C(OCCc1ccccc1)C(O)O | O=C(O)C(O)O + OCCc1ccccc1 | 5.4 |
| nitro | O=C(OCCc1ccccc1)C(O)[N+](=O)[O-] | O=C(O)C(O)[N+](=O)[O-] + OCCc1ccccc1 | 7.0 |